Reaction energies, calculated (gas phase, 298.15 K, machine-learned potential, ±0.5 kcal/mol)

reaction,heat of reaction (kcal/mol)
CS(=O)(=O)CBN + ClCl (chlorine) -> CS(=O)(=O)C(Cl)BN + Cl (hydrogen chloride),-23.8
CS(=O)(=O)CBN + ClCl (chlorine) -> NBCS(=O)(=O)CCl + Cl (hydrogen chloride),-23.2
CS(=O)CBS + ClCl (chlorine) -> O=S(CCl)CBS + Cl (hydrogen chloride),-23.9
CS(=O)CBS + ClCl (chlorine) -> CS(=O)C(Cl)BS + Cl (hydrogen chloride),-25.2